Computed conformers (gas phase, atoms numbered as in the SMILES, hydrogens last, from a machine-learned potential, ±0.004 eV)

**C[C@H](O)[C@@]12CCC[C@@]1(C)S[C@H]2C**

conformer,shape,energy above the lowest (eV)
1,C1-C2-O3-H17 51°; C1-C2-C4-C5 -159°,0.000
2,C1-C2-O3-H17 -152°; C1-C2-C4-C5 -24°,0.009
3,C1-C2-O3-H17 148°; C1-C2-C4-C5 59°,0.037
4,C1-C2-O3-H17 51°; C1-C2-C4-C5 64°,0.049
5,C1-C2-O3-H17 42°; C1-C2-C4-C5 -28°,0.310

**C[C@H]1S[C@]2(C)CCC[C@@]12[C@H](C)O**

conformer,shape,energy above the lowest (eV)
1,C8-C9-C10-C11 -161°; C9-C10-O12-H30 175°,0.000
2,C8-C9-C10-C11 74°; C9-C10-O12-H30 168°,0.088
3,C8-C9-C10-C11 -22°; C9-C10-O12-H30 -21°,0.133

**C[C@H](O)[C@@]12CCN[C@H]1NCC2**

conformer,shape,energy above the lowest (eV)
1,C1-C2-O3-H16 -164°; C1-C2-C4-C5 70°; hydrogen bond O3-H···N7 1.89 Å,0.000
2,C1-C2-O3-H16 -170°; C1-C2-C4-C5 72°; hydrogen bond O3-H···N7 1.92 Å,0.039
3,C1-C2-O3-H16 -85°; C1-C2-C4-C5 -47°; hydrogen bond O3-H···N9 1.98 Å,0.172
4,C1-C2-O3-H16 44°; C1-C2-C4-C5 -172°,0.235
5,C1-C2-O3-H16 -53°; C1-C2-C4-C5 -172°,0.245

**C[C@H](O)[C@H]1[C@H]([N+](=O)[O-])[C@H](Cl)c2nnncc2[C@H]1C**

conformer,shape,energy above the lowest (eV)
1,C1-C2-O3-H23 48°; C1-C2-C4-C5 57°; C4-C5-N6-O7 -13°,0.000
2,C1-C2-O3-H23 56°; C1-C2-C4-C5 51°; C4-C5-N6-O7 -89°,0.090
3,C1-C2-O3-H23 71°; C1-C2-C4-C5 -39°; C4-C5-N6-O7 -22°,0.143
4,C1-C2-O3-H23 48°; C1-C2-C4-C5 145°; C4-C5-N6-O7 86°,0.167
5,C1-C2-O3-H23 144°; C1-C2-C4-C5 -39°; C4-C5-N6-O7 160°,0.167

**C[C@H](O)[C@H]1[C@@H]([N+](=O)[O-])[C@H](Cl)c2nnncc2[C@H]1C**

conformer,shape,energy above the lowest (eV)
1,C1-C2-O3-H23 76°; C1-C2-C4-C5 172°; C4-C5-N6-O7 -71°,0.000
2,C1-C2-O3-H23 48°; C1-C2-C4-C5 62°; C4-C5-N6-O7 -62°,0.119
3,C1-C2-O3-H23 33°; C1-C2-C4-C5 64°; C4-C5-N6-O7 -114°,0.166

**C[C@H](O)[C@H]1CC[C@H](N)[C@H](C#Cc2nc[nH]n2)[C@](C)(N)CC1**

conformer,shape,energy above the lowest (eV)
1,C1-C2-O3-H26 53°; C1-C2-C4-C5 -179°; C6-C7-N8-H33 -128°; C9-C17-N19-H41 -178°; hydrogen bond N8-H···N19 2.11 Å,0.000
2,C1-C2-O3-H26 49°; C1-C2-C4-C5 -72°; C6-C7-N8-H33 -63°; C9-C17-N19-H41 -64°,0.001
3,C1-C2-O3-H26 -55°; C1-C2-C4-C5 68°; C6-C7-N8-H33 -119°; C9-C17-N19-H41 179°; hydrogen bond N8-H···N19 2.14 Å,0.018
4,C1-C2-O3-H26 172°; C1-C2-C4-C5 55°; C6-C7-N8-H33 171°; C9-C17-N19-H41 -62°,0.046
5,C1-C2-O3-H26 -55°; C1-C2-C4-C5 -179°; C6-C7-N8-H33 81°; C9-C17-N19-H41 71°; hydrogen bond N19-H···N8 2.23 Å,0.048